# Calculated geometry of O=C(CCO)/N=C/O, C4H7NO3 (isolated molecules, Å, at the energy minimum)

Rotational constants (GHz): 6.310, 0.935, 0.877

15
O=C(CCO)/N=C/O
H -2.25 -0.89 -1.99
C 0.22 0.37 0.06
H -1.18 -1.20 0.23
O 1.92 0.70 3.13
H 2.44 0.21 1.24
H -1.89 0.39 0.12
H 0.54 -0.84 -2.25
C 1.59 0.48 1.86
O -0.30 -1.30 -2.32
C -1.28 -0.43 -1.79
C -1.11 -0.25 -0.29
O 1.05 0.68 -0.77
H -1.25 0.54 -2.28
H 1.11 0.95 3.59
N 0.39 0.58 1.45